Bond lengths and angles (calculated, gas phase, atoms numbered as in the SMILES, hydrogens last):

NC(=O)c1ccnc(C2CC2)c1

bond: length (Å)
N1-C2: 1.363
C2=O3: 1.215
C2-C4: 1.500
C4:C5: 1.392
C5:C6: 1.389
C6:N7: 1.332
N7:C8: 1.340
C8-C9: 1.478
C9-C10: 1.510
C10-C11: 1.492
C8:C12: 1.395
C12:C4: 1.387
C11-C9: 1.510

angle: value (degrees)
N1-C2-O3: 122.4
N1-C2-C4: 115.9
O3-C2-C4: 121.7
C2-C4-C5: 123.6
C2-C4-C12: 117.9
C5-C4-C12: 118.4
C4-C5-C6: 118.1
C5-C6-N7: 123.9
C6-N7-C8: 118.0
N7-C8-C9: 117.3
N7-C8-C12: 122.2
C9-C8-C12: 120.5
C8-C9-C10: 119.0
C8-C9-C11: 118.9

NCc1cc(C2CC2)ccn1

bond: length (Å)
N1-C2: 1.460
C2-C3: 1.508
C3:C4: 1.389
C4:C5: 1.395
C5-C6: 1.479
C6-C7: 1.509
C7-C8: 1.494
C5:C9: 1.392
C9:C10: 1.389
C10:N11: 1.333
N11:C3: 1.340
C8-C6: 1.510

angle: value (degrees)
N1-C2-C3: 112.1
C2-C3-C4: 121.6
C2-C3-N11: 115.2
C4-C3-N11: 123.2
C3-C4-C5: 119.6
C4-C5-C6: 122.4
C4-C5-C9: 117.1
C6-C5-C9: 120.5
C5-C6-C7: 120.2
C5-C6-C8: 120.0
C7-C6-C8: 59.3
C6-C7-C8: 60.4
C7-C8-C6: 60.3
C5-C9-C10: 119.1